A relaxed molecule, calculated positions (Å). Atoms in the order of the SMILES, hydrogens last

C1: at (-0.489, -2.894, 0.868)
C2: at (-0.517, -1.757, -0.102)
O3: at (0.214, -1.632, -1.056)
O4: at (-1.467, -0.865, 0.221)
C5: at (-1.660, 0.232, -0.685)
C6: at (-0.737, 1.399, -0.359)
O7: at (-1.164, 2.445, 0.087)
N8: at (0.576, 1.175, -0.630)
C9: at (1.575, 2.142, -0.253)
C10: at (2.280, 1.755, 0.979)
N11: at (2.835, 1.421, 1.936)
H12: at (-1.435, -3.430, 0.826)
H13: at (0.330, -3.559, 0.621)
H14: at (-0.372, -2.506, 1.877)
H15: at (-1.514, -0.109, -1.708)
H16: at (-2.678, 0.568, -0.525)
H17: at (0.845, 0.260, -0.959)
H18: at (2.307, 2.264, -1.050)
H19: at (1.071, 3.092, -0.089)

Bonds of each atom but hydrogen, with their lengths:
C1: C2 1.495, H12 1.088, H13 1.084, H14 1.087
C2: C1 1.495, O3 1.208, O4 1.343
O3: C2 1.208
O4: C2 1.343, C5 1.436
C5: O4 1.436, C6 1.523, H15 1.088, H16 1.084
C6: C5 1.523, O7 1.215, N8 1.359
O7: C6 1.215
N8: C6 1.359, C9 1.441, H17 1.009
C9: N8 1.441, C10 1.471, H18 1.089, H19 1.088
C10: C9 1.471, N11 1.156
N11: C10 1.156

Double bonds: C2=O3, C6=O7
Triple bond: C10#N11

SMILES: CC(=O)OCC(=O)NCC#N